## Computed reaction energies (isolated molecules, 298.15 K, from a machine-learned potential, ±1.5 kJ/mol)

{"reaction": "OCF + ClCl = OC(F)Cl + Cl", "heat_of_reaction_kj_per_mol": -135.0, "delta_g_kj_per_mol": -132.9}
{"reaction": "OCF = O=CF + [H][H]", "heat_of_reaction_kj_per_mol": 41.2, "delta_g_kj_per_mol": 5.4}